## Conformers, calculated (isolated molecules, atoms numbered as in the SMILES, hydrogens last, machine-learned potential, ±0.4 kJ/mol)

### CC(=O)/C=C(/O)OC(F)(F)F

| conformer | shape | relative energy (kJ/mol) |
| --- | --- | --- |
| 1 | C1-C2-C4-C5 1°; C4-C5-O6-H16 -163°; C4-C5-O7-C8 -119°; C5-O7-C8-F9 -76° | 0.0 |
| 2 | C1-C2-C4-C5 1°; C4-C5-O6-H16 1°; C4-C5-O7-C8 180°; C5-O7-C8-F9 -61° | 0.4 |
| 3 | C1-C2-C4-C5 -173°; C4-C5-O6-H16 -177°; C4-C5-O7-C8 -102°; C5-O7-C8-F9 169° | 1.2 |
| 4 | C1-C2-C4-C5 173°; C4-C5-O6-H16 -10°; C4-C5-O7-C8 131°; C5-O7-C8-F9 -41° | 6.2 |

### CC(=O)/C=C(\O)OC(F)(F)F

| conformer | shape | relative energy (kJ/mol) |
| --- | --- | --- |
| 1 | C1-C2-C4-C5 179°; C4-C5-O6-H16 0°; C4-C5-O7-C8 -1°; C5-O7-C8-F9 -61°; hydrogen bond O6-H···O3 1.55 Å | 0.0 |
| 2 | C1-C2-C4-C5 -178°; C4-C5-O6-H16 0°; C4-C5-O7-C8 0°; C5-O7-C8-F9 -61°; hydrogen bond O6-H···O3 1.53 Å | 0.4 |

### CC(=O)/C=C(/O)Oc1ccccc1

| conformer | shape | relative energy (kJ/mol) |
| --- | --- | --- |
| 1 | C1-C2-C4-C5 1°; C4-C5-O6-H18 -168°; C4-C5-O7-C8 -113°; C5-O7-C8-C9 18° | 0.0 |
| 2 | C1-C2-C4-C5 3°; C4-C5-O6-H18 6°; C4-C5-O7-C8 -128°; C5-O7-C8-C9 32° | 0.0 |
| 3 | C1-C2-C4-C5 2°; C4-C5-O6-H18 6°; C4-C5-O7-C8 -130°; C5-O7-C8-C9 37° | 0.1 |
| 4 | C1-C2-C4-C5 175°; C4-C5-O6-H18 174°; C4-C5-O7-C8 -52°; C5-O7-C8-C9 148° | 1.0 |

### CC(=O)/C=C(/O)P(C)C

| conformer | shape | relative energy (kJ/mol) |
| --- | --- | --- |
| 1 | C1-C2-C4-C5 -170°; C4-C5-O6-H14 177°; C4-C5-P7-C8 -179° | 0.0 |
| 2 | C1-C2-C4-C5 180°; C4-C5-O6-H14 180°; C4-C5-P7-C8 -53° | 7.4 |
| 3 | C1-C2-C4-C5 -2°; C4-C5-O6-H14 180°; C4-C5-P7-C8 -130° | 20.4 |